**Enthalpies of homolysis of CN(CCO)C(=O)CF (calculated, gas phase, 298.15 K, ±2 kJ/mol)**

bond,radicals formed,enthalpy of homolysis (kJ/mol)
O-H,CN(CC[O])C(=O)CF + [H],443.5
C-F,[CH2]C(=O)N(C)CCO + [F],443.0
C-O,[CH2]CN(C)C(=O)CF + [OH],404.8
C-H,CN([CH]CO)C(=O)CF + [H],402.4
C-H,CN(CCO)C(=O)[CH]F + [H],396.8
C-H,[CH2]N(CCO)C(=O)CF + [H],391.9
C-N,C[N]C(=O)CF + [CH2]CO,387.3
C-H,CN(C[CH]O)C(=O)CF + [H],385.2
C-N,C[N]CCO + O=[C]CF,380.8
C-N,[CH3] + O=C(CF)[N]CCO,375.6
C-C,CN([C]=O)CCO + [CH2]F,357.0
C-C,[CH2]N(C)C(=O)CF + [CH2]O,342.0